Computed proton affinities (isolated molecules, 298.15 K, ±2 kJ/mol)

ON=Cn1cc(S)nn1:

ion formed: atom; proton affinity (kJ/mol)
- ON=Cn1cc(S)[nH+]n1: N; 891
- ON=Cn1cc(S)n[nH+]1: N; 850
- O[NH+]=Cn1cc(S)nn1: N; 836
- ON=Cn1cc([SH2+])nn1: S; 761

ON=Cn1cccc1:

- O[NH+]=Cn1cccc1: N; 869
- [OH2+]N=Cn1cccc1: O; 749